**Effects of one substituent, calculated (gas phase, 298.15 K, ±2 kJ/mol)**

**Bond dissociation enthalpy**

substituent: molecule | product | bond dissociation enthalpy (kJ/mol)
dimethylamino: COc1ccc2ccc(N(C)C)cc2n1 | COc1ccc2c[c]c(N(C)C)cc2n1 + [H] | 465.7
carbamoyl: COc1ccc2ccc(C(N)=O)cc2n1 | COc1ccc2c[c]c(C(N)=O)cc2n1 + [H] | 469.1
cyclopropyl: COc1ccc2ccc(C3CC3)cc2n1 | COc1ccc2c[c]c(C3CC3)cc2n1 + [H] | 470.7
phenyl: COc1ccc2ccc(-c3ccccc3)cc2n1 | COc1ccc2c[c]c(-c3ccccc3)cc2n1 + [H] | 472.5
ethyl: CCc1ccc2ccc(OC)nc2c1 | CCc1[c]cc2ccc(OC)nc2c1 + [H] | 472.6
methyl: COc1ccc2ccc(C)cc2n1 | COc1ccc2c[c]c(C)cc2n1 + [H] | 472.8
H: COc1ccc2ccccc2n1 | COc1ccc2c[c]ccc2n1 + [H] | 473.7
mercapto: COc1ccc2ccc(S)cc2n1 | COc1ccc2c[c]c(S)cc2n1 + [H] | 474.9
methylthio: COc1ccc2ccc(SC)cc2n1 | COc1ccc2c[c]c(SC)cc2n1 + [H] | 475.6
hydroxy: COc1ccc2ccc(O)cc2n1 | COc1ccc2c[c]c(O)cc2n1 + [H] | 478.5
carboxy: COc1ccc2ccc(C(=O)O)cc2n1 | COc1ccc2c[c]c(C(=O)O)cc2n1 + [H] | 480.0
methylsulfonyl: COc1ccc2ccc(S(C)(=O)=O)cc2n1 | COc1ccc2c[c]c(S(C)(=O)=O)cc2n1 + [H] | 480.8

formyl: CC(=O)ON1CCC(C=O)CC1=O | CC(=O)ON1CC[C](C=O)CC1=O + [H] | 367.0
ethynyl: C#CC1CCN(OC(C)=O)C(=O)C1 | C#C[C]1CCN(OC(C)=O)C(=O)C1 + [H] | 367.7
cyano: CC(=O)ON1CCC(C#N)CC1=O | CC(=O)ON1CC[C](C#N)CC1=O + [H] | 381.8
carbamoyl: CC(=O)ON1CCC(C(N)=O)CC1=O | CC(=O)ON1CC[C](C(N)=O)CC1=O + [H] | 388.9
hydroxy: CC(=O)ON1CCC(O)CC1=O | CC(=O)ON1CC[C](O)CC1=O + [H] | 397.2
methoxy: COC1CCN(OC(C)=O)C(=O)C1 | CO[C]1CCN(OC(C)=O)C(=O)C1 + [H] | 399.6
isopropyl: CC(=O)ON1CCC(C(C)C)CC1=O | CC(=O)ON1CC[C](C(C)C)CC1=O + [H] | 408.0
methylsulfonyl: CC(=O)ON1CCC(S(C)(=O)=O)CC1=O | CC(=O)ON1CC[C](S(C)(=O)=O)CC1=O + [H] | 409.0
methyl: CC(=O)ON1CCC(C)CC1=O | C[C]1CCN(OC(C)=O)C(=O)C1 + [H] | 409.0
acetamido: CC(=O)NC1CCN(OC(C)=O)C(=O)C1 | CC(=O)N[C]1CCN(OC(C)=O)C(=O)C1 + [H] | 409.2
bromo: CC(=O)ON1CCC(Br)CC1=O | CC(=O)ON1CC[C](Br)CC1=O + [H] | 409.8
H: CC(=O)ON1CCCCC1=O | CC(=O)ON1CC[CH]CC1=O + [H] | 416.7

**Proton affinity**

substituent: molecule | product | proton affinity (kJ/mol)
cyano: CSc1cccnc1C#N | CSc1ccc[nH+]c1C#N | 894.4
chloro: CSc1cccnc1Cl | CSc1ccc[nH+]c1Cl | 923.8
peroxycarboxy: CSc1cccnc1C(=O)OO | CSc1ccc[nH+]c1C(=O)OO | 924.4
methylsulfonyl: CSc1cccnc1S(C)(=O)=O | CSc1ccc[nH+]c1S(C)(=O)=O | 927.8
4-nitrophenyl: CSc1cccnc1-c1ccc([N+](=O)[O-])cc1 | CSc1ccc[nH+]c1-c1ccc([N+](=O)[O-])cc1 | 936.2
methylthio: CSc1cccnc1SC | CSc1ccc[nH+]c1SC | 937.6
carboxy: CSc1cccnc1C(=O)O | CSc1ccc[nH+]c1C(=O)O | 938.6
H: CSc1cccnc1 | CSc1ccc[nH+]c1 | 941.2
ethynyl: C#Cc1ncccc1SC | C#Cc1[nH+]cccc1SC | 950.8
methyl: CSc1cccnc1C | CSc1ccc[nH+]c1C | 965.6
4-methoxyphenyl: COc1ccc(-c2ncccc2SC)cc1 | COc1ccc(-c2[nH+]cccc2SC)cc1 | 971.2
dimethylphosphoryl: CSc1cccnc1P(C)(C)=O | CSc1ccc[nH+]c1P(C)(C)=O | 972.6